Bond dissociation enthalpy by substituent (computed, isolated molecules, 298.15 K, machine-learned potential, ±1.9 kJ/mol)

| substituent | molecule | product | bond dissociation enthalpy (kJ/mol) |
| --- | --- | --- | --- |
| 2-furyl | COC(=O)OCc1ccco1 | [CH3] + [O]C(=O)OCc1ccco1 | 369.1 |
| carboxymethyl | COC(=O)OCCC(=O)O | [CH3] + [O]C(=O)OCCC(=O)O | 369.9 |
| bromo | COC(=O)OCBr | [CH3] + [O]C(=O)OCBr | 375.6 |
| aminomethyl | COC(=O)OCCN | [CH3] + NCCOC([O])=O | 367.5 |
| methylsulfonyl | COC(=O)OCS(C)(=O)=O | [CH3] + CS(=O)(=O)COC([O])=O | 377.0 |
| propargyl | C#CCCOC(=O)OC | C#CCCOC([O])=O + [CH3] | 369.6 |
| dimethylamino | COC(=O)OCN(C)C | [CH3] + CN(C)COC([O])=O | 362.9 |
| isopropyl | COC(=O)OCC(C)C | [CH3] + CC(C)COC([O])=O | 366.7 |
| methylsulfinyl | COC(=O)OCS(C)=O | [CH3] + CS(=O)COC([O])=O | 375.1 |
| methyl | CCOC(=O)OC | CCOC([O])=O + [CH3] | 367.0 |
| phenoxy | COC(=O)OCOc1ccccc1 | [CH3] + [O]C(=O)OCOc1ccccc1 | 370.9 |
| tert-butyl | COC(=O)OCC(C)(C)C | [CH3] + CC(C)(C)COC([O])=O | 366.6 |
| difluoromethyl | COC(=O)OCC(F)F | [CH3] + [O]C(=O)OCC(F)F | 374.9 |
| 4-aminophenyl | COC(=O)OCc1ccc(N)cc1 | [CH3] + Nc1ccc(COC([O])=O)cc1 | 365.9 |
| fluoro | COC(=O)OCF | [CH3] + [O]C(=O)OCF | 374.6 |
| trimethylsilyl | COC(=O)OC[Si](C)(C)C | [CH3] + C[Si](C)(C)COC([O])=O | 364.4 |
| trifluoromethoxy | COC(=O)OCOC(F)(F)F | [CH3] + [O]C(=O)OCOC(F)(F)F | 376.0 |
| acetoxy | COC(=O)OCOC(C)=O | [CH3] + CC(=O)OCOC([O])=O | 371.1 |
| methoxycarbonyl | COC(=O)COC(=O)OC | COC(=O)COC([O])=O + [CH3] | 373.0 |
| ethyl | CCCOC(=O)OC | CCCOC([O])=O + [CH3] | 366.7 |
| vinyl | C=CCOC(=O)OC | C=CCOC([O])=O + [CH3] | 367.6 |
| amino | COC(=O)OCN | [CH3] + NCOC([O])=O | 367.3 |
| methoxy | COCOC(=O)OC | COCOC([O])=O + [CH3] | 365.1 |
| formyl | COC(=O)OCC=O | [CH3] + [O]C(=O)OCC=O | 373.7 |
| 4-chlorophenyl | COC(=O)OCc1ccc(Cl)cc1 | [CH3] + [O]C(=O)OCc1ccc(Cl)cc1 | 369.5 |
| hydroxy | COC(=O)OCO | [CH3] + [O]C(=O)OCO | 375.0 |
| cyano | COC(=O)OCC#N | [CH3] + N#CCOC([O])=O | 378.4 |
| acetyl | COC(=O)OCC(C)=O | [CH3] + CC(=O)COC([O])=O | 372.6 |
| benzyl | COC(=O)OCCc1ccccc1 | [CH3] + [O]C(=O)OCCc1ccccc1 | 367.8 |
| propynyl | CC#CCOC(=O)OC | CC#CCOC([O])=O + [CH3] | 368.0 |
| mercapto | COC(=O)OCS | [CH3] + [O]C(=O)OCS | 372.9 |
| 2-oxopropyl | COC(=O)OCCC(C)=O | [CH3] + CC(=O)CCOC([O])=O | 368.6 |
| fluoromethyl | COC(=O)OCCF | [CH3] + [O]C(=O)OCCF | 371.3 |
| isopropenyl | C=C(C)COC(=O)OC | C=C(C)COC([O])=O + [CH3] | 367.4 |
| 4-(trifluoromethyl)phenyl | COC(=O)OCc1ccc(C(F)(F)F)cc1 | [CH3] + [O]C(=O)OCc1ccc(C(F)(F)F)cc1 | 370.7 |
| acetamido | COC(=O)OCNC(C)=O | [CH3] + CC(=O)NCOC([O])=O | 372.5 |
| carbamoyl | COC(=O)OCC(N)=O | [CH3] + NC(=O)COC([O])=O | 372.9 |
| trifluoromethyl | COC(=O)OCC(F)(F)F | [CH3] + [O]C(=O)OCC(F)(F)F | 375.6 |
| 4-nitrophenyl | COC(=O)OCc1ccc([N+](=O)[O-])cc1 | [CH3] + [O]C(=O)OCc1ccc([N+](=O)[O-])cc1 | 372.2 |
| allyl | C=CCCOC(=O)OC | C=CCCOC([O])=O + [CH3] | 366.5 |

| substituent | molecule | product | bond dissociation enthalpy (kJ/mol) |
| --- | --- | --- | --- |
| oxiranyl | isopropenyloxirane (C=C(C)C1CO1) | [CH]=C(C)C1CO1 + [H] | 469.0 |
| phenoxy | C=C(C)Oc1ccccc1 | [CH]=C(C)Oc1ccccc1 + [H] | 479.6 |
| 2-furyl | 2-isopropenylfuran (C=C(C)c1ccco1) | [CH]=C(C)c1ccco1 + [H] | 473.5 |
| aminomethyl | C=C(C)CN | [CH]=C(C)CN + [H] | 468.2 |
| 4-fluorophenyl | C=C(C)c1ccc(F)cc1 | [CH]=C(C)c1ccc(F)cc1 + [H] | 466.6 |
| phenyl | isopropenylbenzene (C=C(C)c1ccccc1) | [CH]=C(C)c1ccccc1 + [H] | 465.2 |
| nitro | C=C(C)[N+](=O)[O-] | [CH]=C(C)[N+](=O)[O-] + [H] | 475.3 |
| methoxy | C=C(C)OC | [CH]=C(C)OC + [H] | 473.8 |
| methoxymethyl | C=C(C)COC | [CH]=C(C)COC + [H] | 467.9 |
| cyanomethyl | C=C(C)CC#N | [CH]=C(C)CC#N + [H] | 472.1 |
| isopropyl | C=C(C)C(C)C | [CH]=C(C)C(C)C + [H] | 467.2 |
| fluoro | C=C(C)F | [CH]=C(C)F + [H] | 482.3 |
| methylsulfinyl | C=C(C)S(C)=O | [CH]=C(C)S(C)=O + [H] | 463.8 |
| 2-oxopropyl | C=C(C)CC(C)=O | [CH]=C(C)CC(C)=O + [H] | 468.6 |
| 4-(trifluoromethyl)phenyl | C=C(C)c1ccc(C(F)(F)F)cc1 | [CH]=C(C)c1ccc(C(F)(F)F)cc1 + [H] | 467.0 |
| ethynyl | isopropenylacetylene (C#CC(=C)C) | [CH]=C(C)C#C + [H] | 473.0 |
| allyl | C=CCC(=C)C | [CH]=C(C)CC=C + [H] | 468.7 |
| acetamido | C=C(C)NC(C)=O | [CH]=C(C)NC(C)=O + [H] | 472.4 |
| formyl | C=C(C)C=O | [CH]=C(C)C=O + [H] | 469.9 |
| H | propene (C=CC) | [CH]=CC + [H] | 465.2 |
| cyclobutyl | isopropenylcyclobutane (C=C(C)C1CCC1) | [CH]=C(C)C1CCC1 + [H] | 468.4 |
| vinyl | isoprene (C=CC(=C)C) | [CH]=C(C)C=C + [H] | 471.3 |
| hydroxymethyl | C=C(C)CO | [CH]=C(C)CO + [H] | 468.5 |
| dimethylphosphino | C=C(C)P(C)C | [CH]=C(C)P(C)C + [H] | 454.2 |
| propynyl | C=C(C)C#CC | [CH]=C(C)C#CC + [H] | 472.5 |
| acetyl | C=C(C)C(C)=O | [CH]=C(C)C(C)=O + [H] | 464.9 |
| amino | C=C(C)N | [CH]=C(C)N + [H] | 475.1 |
| methylthio | C=C(C)SC | [CH]=C(C)SC + [H] | 463.7 |
| acetoxy | C=C(C)OC(C)=O | [CH]=C(C)OC(C)=O + [H] | 479.4 |
| trifluoromethyl | C=C(C)C(F)(F)F | [CH]=C(C)C(F)(F)F + [H] | 473.1 |
| 2-thienyl | 2-isopropenylthiophene (C=C(C)c1cccs1) | [CH]=C(C)c1cccs1 + [H] | 468.3 |
| mercapto | C=C(C)S | [CH]=C(C)S + [H] | 466.2 |
| carboxy | C=C(C)C(=O)O | [CH]=C(C)C(=O)O + [H] | 469.0 |
| 4-methoxyphenyl | C=C(C)c1ccc(OC)cc1 | [CH]=C(C)c1ccc(OC)cc1 + [H] | 465.9 |
| methyl | isobutene (C=C(C)C) | [CH]=C(C)C + [H] | 469.4 |
| dihydroxyboryl | C=C(C)B(O)O | [CH]=C(C)B(O)O + [H] | 455.6 |
| tert-butyl | C=C(C)C(C)(C)C | [CH]=C(C)C(C)(C)C + [H] | 465.5 |
| 2-hydroxyethyl | C=C(C)CCO | [CH]=C(C)CCO + [H] | 468.0 |
| dimethylamino | C=C(C)N(C)C | [CH]=C(C)N(C)C + [H] | 470.9 |
| chloro | C=C(C)Cl | [CH]=C(C)Cl + [H] | 469.4 |

| substituent | molecule | product | bond dissociation enthalpy (kJ/mol) |
| --- | --- | --- | --- |
| cyano | N#CC(Br)CCC=O | N#CC(Br)C[CH]C=O + [H] | 387.2 |
| 4-methoxyphenyl | COc1ccc(C(Br)CCC=O)cc1 | COc1ccc(C(Br)C[CH]C=O)cc1 + [H] | 384.2 |
| carbamoyl | NC(=O)C(Br)CCC=O | NC(=O)C(Br)C[CH]C=O + [H] | 382.1 |
| 2-hydroxyethyl | O=CCCC(Br)CCO | O=C[CH]CC(Br)CCO + [H] | 384.2 |
| H | O=CCCCBr | O=C[CH]CCBr + [H] | 384.7 |
| acetamido | CC(=O)NC(Br)CCC=O | CC(=O)NC(Br)C[CH]C=O + [H] | 381.0 |